# Isomers, computed (gas phase, 298.15 K)

## C4H7BO3 (±0.18 kcal/mol)

isomer: relative enthalpy (kcal/mol)
O=C[C@H]1C[C@H]1B(O)O: 1.9
O=C[C@H]1C[C@@H]1B(O)O: 0.0

## C14H16O (±0.7 kcal/mol)

C=C(/C=C/c1ccc(C)cc1)CC(C)=O: 0.0
C=C(C)/C=C/[C@H]1C[C@@H]1Oc1ccccc1: 32.8
C=CC(=C)CO/C=C\c1ccc(C)cc1: 27.3
C(=C/[C@H]1C[C@@H]1Oc1ccccc1)/C1CC1: 45.3
C=C(/C=C/C1CCC1)Oc1ccccc1: 32.8
C=CC/C=C\OCC(=C)c1ccccc1: 33.9
C=C[C@H](C=O)C[C@@H](C=C)c1ccccc1: 18.3
C(=C/[C@H]1C[C@@H]1C1CC1)/Oc1ccccc1: 45.6
C=C(/C=C/Oc1ccccc1)C1CCC1: 33.7
C=CCC(=C)/C=C/c1ccc(OC)cc1: 28.5
CC(=O)CC=C=CCCc1ccccc1: 18.7
C=C(C)CC=C=Cc1ccc(OC)cc1: 40.3

## C11H10BrNO3 (±0.3 kcal/mol)

C=C(Br)CO/C=C\c1ccc([N+](=O)[O-])cc1: 0.0
C=C(Br)CO/C=C/c1ccc([N+](=O)[O-])cc1: 0.7

## C9H7NO (±0.5 kcal/mol)

c1ccc(-c2ccno2)cc1: 40.6
Oc1cc2ccccc2cn1: 0.0
N#C/C=C/Oc1ccccc1: 36.9

## C12H11N3O2 (±0.7 kcal/mol)

COC(=O)c1cccc(/C=C/n2nccn2)c1: 37.0
COc1cccc(C#CCOc2cn[nH]n2)c1: 92.2
NC(=O)c1c[nH]c(CC(=O)c2ccccn2)c1: 0.0

## C19H32O2 (±0.3 kcal/mol)

CO[C@H]1CCC[C@@]2(C(=O)C3CCCCC3)CCCC[C@H]2C1: 1.0
CO[C@H]1CCC[C@@]2(C(=O)C3CCCCC3)CCCC[C@@H]2C1: 0.0
CO[C@H]1CCC[C@]2(C(=O)C3CCCCC3)CCCC[C@H]2C1: 0.3
CO[C@H]1CCC[C@]2(C(=O)C3CCCCC3)CCCC[C@@H]2C1: 5.0